Distorted molecules, computed positions (Å), displacements from the relaxed shape (Å), forces (kcal/mol/Å, ±0.2) and work on the way back, half of force times distance (kcal/mol). Atoms in the order of the SMILES, hydrogens last

**C(=C/[C@@H]1C[C@@H]1c1cccs1)/c1ccco1**

{"atoms": ["C", "C", "C", "C", "C", "C", "C", "C", "C", "S", "C", "C", "C", "C", "O", "H", "H", "H", "H", "H", "H", "H", "H", "H", "H", "H", "H"],
 "positions": [[-0.473, -1.789, 0.593], [-0.085, -1.466, -0.607], [-0.82, -0.589, -1.361], [0.032, -0.298, -2.756], [-0.021, 1.0, -1.61], [1.274, 1.057, -1.015], [2.443, 1.001, -1.527], [3.468, 1.369, -0.693], [3.026, 1.785, 0.567], [1.419, 1.507, 0.701], [-1.387, -1.385, 1.592], [-2.219, 0.022, 1.234], [-3.082, 0.069, 2.363], [-2.857, -1.21, 3.267], [-1.792, -1.79, 2.65], [0.037, -2.602, 1.421], [0.736, -1.987, -0.921], [-1.731, -0.413, -1.144], [-1.019, -0.011, -3.402], [0.783, -0.833, -2.979], [-0.643, 1.536, -1.618], [2.675, 0.738, -2.567], [4.742, 1.372, -0.969], [3.668, 2.09, 1.431], [-2.153, 0.972, 0.655], [-3.687, 0.723, 2.793], [-3.239, -1.487, 4.214]],
 "displacements": [[-0.064, 0.024, -0.157], [-0.039, 0.034, -0.103], [-0.112, -0.102, -0.015], [0.189, -0.126, -0.05], [-0.002, 0.15, 0.005], [-0.034, -0.068, 0.015], [-0.095, -0.057, 0.099], [-0.136, -0.026, 0.054], [-0.137, 0.071, 0.062], [-0.041, -0.088, 0.079], [0.063, -0.214, 0.073], [-0.077, 0.017, -0.198], [-0.074, 0.015, -0.203], [-0.077, -0.123, 0.005], [0.045, 0.052, 0.002], [-0.079, 0.004, 0.153], [-0.059, 0.045, 0.012], [0.051, 0.01, 0.085], [-0.171, -0.043, 0.106], [0.044, -0.131, 0.016], [0.045, -0.163, 0.055], [0.006, -0.049, 0.095], [0.097, -0.033, 0.063], [-0.079, 0.082, 0.07], [-0.131, 0.216, -0.019], [0.012, -0.112, -0.037], [-0.05, 0.003, 0.044]],
 "forces": [[28.9, -119.2, 192.8], [-14.6, -13.1, 40.9], [213.0, 56.4, -118.7], [-320.5, 185.8, 84.8], [348.3, -451.0, -38.3], [-102.6, 36.7, 88.8], [98.5, -20.4, -93.8], [131.2, 27.6, 41.2], [75.5, -9.2, -6.0], [-57.2, 2.5, -8.4], [-43.6, 233.3, -214.0], [-11.2, -47.6, 91.4], [83.5, -154.2, 18.0], [9.0, 122.1, -115.6], [-37.2, -111.3, 139.3], [3.4, 26.5, -75.9], [46.6, -20.3, -28.2], [-147.1, 23.8, 12.8], [90.4, -26.7, 9.3], [122.6, -82.9, -37.6], [-347.5, 319.2, -15.4], [-10.2, 3.4, 8.7], [-97.8, 0.0, 16.0], [-18.6, -8.4, -23.5], [12.4, -33.7, -2.2], [-62.0, 73.3, 21.9], [7.0, -12.7, 11.5]],
 "work": [[17.5], [2.0], [13.9], [44.1], [34.3], [-1.2], [8.7], [8.2], [5.7], [-0.7], [34.1], [9.0], [6.1], [8.1], [3.6], [5.9], [2.0], [3.1], [6.7], [-7.8], [34.3], [-0.3], [4.2], [0.4], [4.4], [4.9], [-0.1]]}

Sum of the work: 251.2 kcal/mol. Energy above the relaxed shape: 263.2 kcal/mol

**C#CC[C@@H]1C(=O)OC[C@@H]1CC#N**

{"atoms": ["C", "C", "C", "C", "C", "O", "O", "C", "C", "C", "C", "N", "H", "H", "H", "H", "H", "H", "H", "H", "H"],
 "positions": [[1.628, 0.173, -3.021], [1.693, -0.129, -1.803], [1.783, -0.363, -0.384], [0.886, 0.521, 0.398], [0.857, 0.117, 1.856], [1.768, -0.296, 2.567], [-0.326, 0.466, 2.417], [-1.239, 0.912, 1.41], [-0.696, 0.406, 0.121], [-1.205, -0.893, -0.231], [-2.572, -0.902, -0.549], [-3.697, -0.98, -0.583], [1.461, 0.349, -4.021], [2.775, -0.267, -0.043], [1.593, -1.473, -0.272], [1.156, 1.538, 0.315], [-2.183, 0.654, 1.665], [-1.197, 2.037, 1.45], [-0.899, 1.148, -0.755], [-0.735, -1.366, -1.114], [-0.94, -1.597, 0.501]],
 "displacements": [[0.043, 0.04, -0.023], [-0.006, -0.007, 0.023], [0.006, 0.044, 0.012], [0.042, 0.027, -0.007], [-0.012, -0.045, -0.031], [-0.011, -0.014, 0.045], [0.017, 0.031, -0.008], [-0.019, -0.05, -0.002], [-0.045, -0.059, 0.036], [-0.062, 0.056, 0.017], [0.017, 0.058, -0.09], [0.037, -0.057, 0.029], [-0.046, -0.002, 0.014], [-0.019, -0.005, -0.01], [0.056, -0.018, -0.057], [-0.033, 0.01, 0.002], [0.04, 0.05, 0.041], [0.006, -0.014, -0.019], [0.008, 0.014, -0.021], [-0.076, -0.049, 0.038], [-0.031, 0.044, -0.063]],
 "forces": [[5.2, -32.7, 132.3], [-1.1, 37.8, -118.1], [-10.4, -50.4, -16.9], [-65.4, -52.7, 19.4], [44.4, 14.7, 56.6], [-34.1, 7.3, -39.5], [0.3, -18.8, -0.5], [65.9, 73.0, 1.7], [45.9, 95.5, -58.2], [40.1, -49.8, -52.9], [26.9, -3.1, 22.9], [-82.2, -1.2, -13.4], [-2.6, 6.1, -33.4], [29.8, 7.6, 9.1], [-4.8, 26.5, 9.0], [7.8, 27.4, -0.7], [-65.7, -28.2, 16.1], [-2.3, -21.4, -5.4], [1.5, -27.4, 36.0], [7.5, 16.1, 2.1], [-6.5, -26.3, 33.8]],
 "work": [[2.1], [1.5], [1.2], [2.2], [1.5], [0.8], [0.3], [2.5], [4.9], [3.1], [0.9], [1.7], [0.2], [0.3], [0.6], [0.0], [1.7], [-0.2], [0.6], [0.6], [1.5]]}

Sum of the work: 27.9 kcal/mol. Energy above the relaxed shape: 28.4 kcal/mol